Bonds broken and formed (computed, gas phase, 298.15 K, bond dissociation enthalpies in kcal/mol, ±0.5 kcal/mol)

CCCCc1cccs1 + N (ammonia) → CN (methylamine) + CCCc1cccs1; broken C-C in CCCCc1cccs1 89.6, N-H in N (ammonia) 107.2; formed C-N in CN (methylamine) 84.2, C-H in CCCc1cccs1 101.5; ΔH 196.8 - 185.7 = 11.1 kcal/mol